# Enthalpies of homolysis (computed, isolated molecules, 298.15 K, from a machine-learned potential, ±0.5 kcal/mol)

## CS(=O)(=O)CC(=O)NCC(N)=O

bond	radicals formed	enthalpy of homolysis (kcal/mol)
C-S	C[S](=O)=O + [CH2]C(=O)NCC(N)=O	69.5
C-S	[CH3] + NC(=O)CNC(=O)C[S](=O)=O	75.9
C-C	[CH2]NC(=O)CS(C)(=O)=O + N[C]=O	82.7
C-H	CS(=O)(=O)CC(=O)N[CH]C(N)=O + [H]	88.0
C-C	[CH2]S(C)(=O)=O + NC(=O)CN[C]=O	93.2
C-N	CS(=O)(=O)CC([NH])=O + [CH2]C(N)=O	97.7
C-N	CS(=O)(=O)CC(=O)NC[C]=O + [NH2]	100.7
C-H	CS(=O)(=O)[CH]C(=O)NCC(N)=O + [H]	101.5
C-N	CS(=O)(=O)C[C]=O + [NH]CC(N)=O	101.8
C-H	[CH2]S(=O)(=O)CC(=O)NCC(N)=O + [H]	104.8
N-H	CS(=O)(=O)CC(=O)[N]CC(N)=O + [H]	110.7
N-H	CS(=O)(=O)CC(=O)NCC([NH])=O + [H]	113.0

## C=CCOP(=O)(O)OC

bond	radicals formed	enthalpy of homolysis (kcal/mol)
C-O	[CH2]C=C + COP([O])(=O)O	77.4
C-H	C=C[CH]OP(=O)(O)OC + [H]	83.4
C-O	C=CCOP([O])(=O)O + [CH3]	90.8
C-H	[CH2]OP(=O)(O)OCC=C + [H]	100.2
C-C	[CH]=C + [CH2]OP(=O)(O)OC	100.6
C-H	C=[C]COP(=O)(O)OC + [H]	110.0
C-H	[CH]=CCOP(=O)(O)OC + [H]	111.8
O-P	C=CCO[P](=O)O + C[O]	112.9
O-P	C=CC[O] + CO[P](=O)O	113.1
O-H	C=CCOP([O])(=O)OC + [H]	113.9
O-P	C=CCO[P](=O)OC + [OH]	123.7